**Computed acidities (gas phase, 298.15 K, ±2 kJ/mol)**

Clc1cc2cccc(Cl)c2[nH]1

ion formed: atom, deprotonation enthalpy (kJ/mol)
Clc1cc2cccc(Cl)c2[n-]1: N, 1405

O=C=CCB(O)O

O=C=CCB([O-])O: O, 1470

CC(Cl)CC[N+](=O)[O-]

CC(Cl)C[CH-][N+](=O)[O-]: C, 1458

N#Cc1ccc(C(N)=O)c(C(N)=O)c1

N#Cc1ccc(C([NH-])=O)c(C(N)=O)c1: N, 1393
N#Cc1ccc(C(N)=O)c(C([NH-])=O)c1: N, 1395

C=CCc1ccc(C#CC)[nH]1

C=CCc1ccc(C#CC)[n-]1: N, 1472

CS(=O)(=O)C1CCCC1C(=O)O

CS(=O)(=O)C1CCCC1C(=O)[O-]: O, 1385
CS(=O)(=O)C1CCC[C-]1C(=O)O: C, 1457
[CH2-]S(=O)(=O)C1CCCC1C(=O)O: C, 1463
CS(=O)(=O)[C-]1CCCC1C(=O)O: C, 1478